# Enthalpies of isomers (calculated, gas phase, 298.15 K, ±0.2 kcal/mol)

## C7H14O2

{"isomer": "C[C@@H]1CCC[C@H](CO)O1", "delta_h_relative_to_the_lowest_isomer_listed_kcal_per_mol": 0.0}
{"isomer": "C[C@@H]1CCC[C@@H](CO)O1", "delta_h_relative_to_the_lowest_isomer_listed_kcal_per_mol": 2.9}

## C10H19N3

{"isomer": "C=C[C@@H]1CCN(C=C)C[C@H]1CNN", "delta_h_relative_to_the_lowest_isomer_listed_kcal_per_mol": 0.0}
{"isomer": "C=C[C@@H]1CCN(C=C)C[C@@H]1CNN", "delta_h_relative_to_the_lowest_isomer_listed_kcal_per_mol": 2.7}

## C11H11F3O

{"isomer": "Cc1ccc([C@@H]2C[C@H]2OC(F)(F)F)cc1", "delta_h_relative_to_the_lowest_isomer_listed_kcal_per_mol": 0.0}
{"isomer": "Cc1ccc([C@@H]2C[C@@H]2OC(F)(F)F)cc1", "delta_h_relative_to_the_lowest_isomer_listed_kcal_per_mol": 1.5}

## C10H11NOS

{"isomer": "C=CC[C@@H]1NC(=O)[C@@H]1c1cccs1", "delta_h_relative_to_the_lowest_isomer_listed_kcal_per_mol": 0.0}
{"isomer": "C=CC[C@@H]1NC(=O)[C@H]1c1cccs1", "delta_h_relative_to_the_lowest_isomer_listed_kcal_per_mol": 0.1}